# Vibrations, computed (gas phase, harmonic)

## CN(C)[SiH2]OCC(=O)O, C4H11NO3Si

Frequencies (harmonic, cm-1): 32, 56, 80, 95, 139, 204, 231, 240, 272, 292, 351, 380, 451, 509, 631, 648, 677, 686, 803, 837, 874, 924, 945, 1038, 1045, 1099, 1130, 1150, 1181, 1211, 1225, 1302, 1328, 1348, 1437, 1449, 1476, 1488, 1491, 1499, 1518, 1538, 1837, 2236, 2298, 2996, 3002, 3006, 3050, 3065, 3088, 3105, 3108, 3775
Zero-point energy: 418.0 kJ/mol
Entropy at 298.15 K (vibrations below 60 cm^-1 counted as 60): 439.8 J/(mol K)
Rotational constants (GHz): 2.033, 0.949, 0.782

## OCc1coc(CO)n1, C5H7NO3

Frequencies (harmonic, cm-1): 51, 69, 126, 170, 222, 280, 309, 361, 431, 479, 624, 665, 716, 772, 803, 967, 1008, 1017, 1047, 1070, 1106, 1130, 1196, 1236, 1260, 1285, 1336, 1370, 1374, 1428, 1484, 1510, 1522, 1632, 1655, 3030, 3032, 3064, 3121, 3304, 3775, 3826
Zero-point energy: 328.1 kJ/mol
Entropy at 298.15 K (vibrations below 60 cm^-1 counted as 60): 391.6 J/(mol K)
Rotational constants (GHz): 3.123, 1.064, 0.830

## COC(=O)c1nc(NNC#N)ccc1F, C8H7FN4O2

Frequencies (harmonic, cm-1): 25, 38, 51, 102, 105, 135, 158, 189, 227, 251, 300, 317, 359, 375, 414, 443, 465, 514, 548, 573, 620, 663, 694, 730, 777, 809, 822, 834, 854, 950, 978, 1044, 1073, 1115, 1154, 1172, 1185, 1222, 1261, 1287, 1306, 1376, 1432, 1479, 1497, 1499, 1507, 1515, 1528, 1636, 1659, 1799, 2295, 3069, 3153, 3188, 3202, 3220, 3463, 3580
Zero-point energy: 408.1 kJ/mol
Entropy at 298.15 K (vibrations below 60 cm^-1 counted as 60): 493.8 J/(mol K)
Rotational constants (GHz): 0.889, 0.403, 0.296

## CS(=O)(=O)[C@@]12CNCC[C@@H]1C[C@@H]1C[C@@H](O)C[C@]1(Br)N2, C12H21BrN2O3S

Frequencies (harmonic, cm-1): 38, 45, 90, 108, 119, 129, 158, 183, 185, 200, 220, 234, 253, 273, 292, 309, 340, 351, 366, 389, 394, 398, 411, 423, 453, 480, 514, 525, 562, 578, 628, 636, 659, 702, 749, 777, 786, 820, 837, 870, 885, 891, 914, 934, 962, 970, 976, 978, 996, 1037, 1045, 1052, 1076, 1089, 1095, 1122, 1146, 1161, 1168, 1185, 1186, 1217, 1222, 1235, 1249, 1263, 1274, 1295, 1314, 1334, 1336, 1344, 1348, 1354, 1355, 1358, 1377, 1382, 1394, 1398, 1407, 1411, 1446, 1457, 1467, 1471, 1482, 1488, 1489, 1502, 1507, 1530, 1531, 3027, 3030, 3034, 3038, 3040, 3049, 3050, 3056, 3082, 3087, 3094, 3095, 3101, 3108, 3122, 3148, 3162, 3180, 3546, 3546, 3746
Zero-point energy: 890.8 kJ/mol
Entropy at 298.15 K (vibrations below 60 cm^-1 counted as 60): 568.0 J/(mol K)
Rotational constants (GHz): 0.466, 0.236, 0.189

## CS(=O)(=O)[C@@]12CNCC[C@@H]1C[C@@H]1C[C@H](O)C[C@]1(Br)N2, C12H21BrN2O3S

Frequencies (harmonic, cm-1): 44, 56, 76, 119, 125, 147, 160, 186, 197, 228, 232, 240, 266, 284, 313, 329, 351, 383, 394, 398, 409, 428, 440, 461, 475, 485, 520, 545, 555, 576, 649, 662, 744, 767, 778, 796, 801, 817, 825, 847, 881, 894, 950, 965, 968, 978, 979, 996, 1005, 1027, 1040, 1058, 1063, 1085, 1106, 1125, 1128, 1141, 1156, 1178, 1188, 1197, 1209, 1237, 1242, 1251, 1280, 1283, 1305, 1312, 1319, 1333, 1345, 1351, 1354, 1358, 1359, 1372, 1378, 1395, 1405, 1427, 1443, 1453, 1461, 1475, 1487, 1492, 1493, 1499, 1514, 1517, 1521, 2961, 2973, 3041, 3046, 3054, 3063, 3067, 3068, 3072, 3082, 3091, 3094, 3096, 3103, 3114, 3131, 3174, 3212, 3483, 3540, 3709
Zero-point energy: 892.8 kJ/mol
Entropy at 298.15 K (vibrations below 60 cm^-1 counted as 60): 558.1 J/(mol K)
Rotational constants (GHz): 0.395, 0.284, 0.214

## C=C[C@@H](OC/C=C/C(=O)O)OC(F)(F)F, C8H9F3O4

Frequencies (harmonic, cm-1): 19, 37, 42, 58, 64, 91, 126, 144, 152, 200, 233, 244, 279, 357, 401, 429, 470, 492, 505, 574, 596, 626, 637, 674, 711, 715, 736, 855, 885, 936, 953, 963, 993, 998, 1008, 1020, 1049, 1108, 1164, 1175, 1200, 1210, 1273, 1274, 1276, 1308, 1315, 1330, 1356, 1398, 1407, 1440, 1480, 1501, 1707, 1722, 1801, 3002, 3043, 3055, 3153, 3174, 3191, 3229, 3249, 3774
Zero-point energy: 452.1 kJ/mol
Entropy at 298.15 K (vibrations below 60 cm^-1 counted as 60): 528.4 J/(mol K)
Rotational constants (GHz): 1.152, 0.231, 0.204